Computed geometry (gas phase, Å, at the energy minimum)

23
C11H8N2O2
C -2.12 0.39 -0.12
C -1.40 -0.16 -2.36
N 1.53 -0.69 2.61
C 0.27 -0.26 -0.56
H 2.60 -1.19 4.29
O 0.40 -0.04 0.78
H -1.89 0.51 0.93
C 2.67 -0.78 3.29
H 4.92 0.37 1.28
C 2.82 0.22 0.83
H -0.61 -0.47 -3.03
O 1.17 -0.63 -1.27
C 3.94 0.07 1.64
H -4.18 0.92 0.10
C -1.12 0.00 -1.00
C -3.40 0.62 -0.59
C 1.62 -0.19 1.40
C -2.69 0.07 -2.83
N 3.88 -0.43 2.88
H -4.69 0.64 -2.31
C -3.69 0.46 -1.94
H -2.91 -0.06 -3.88
H 2.89 0.62 -0.16
SMILES: O=C(Oc1ccncn1)c1ccccc1